Proton affinities (calculated, isolated molecules, 298.15 K, ±1.8 kJ/mol)

COC(C)(O)SC:

{"ion_formed": "C[OH+]C(C)(O)SC", "atom": "O", "proton_affinity_kj_per_mol": 817.5}

C#CCCC(=N)N:

{"ion_formed": "C#CCCC(N)=[NH2+]", "atom": "N", "proton_affinity_kj_per_mol": 988.0}

O=C(O)NC(F)(F)F:

{"ion_formed": "OC(=[OH+])NC(F)(F)F", "atom": "O", "proton_affinity_kj_per_mol": 774.0}
{"ion_formed": "O=C([OH2+])NC(F)(F)F", "atom": "O", "proton_affinity_kj_per_mol": 657.8}